# Computed conformers (isolated molecules, atoms numbered as in the SMILES, hydrogens last, from a machine-learned potential, ±0.1 kcal/mol)

## C#CCCC(=O)C[C@H](O)Cl

conformer	shape	relative energy (kcal/mol)
1	C2-C3-C4-C5 -180°; C3-C4-C5-O6 -3°; C4-C5-C7-C8 133°; C5-C7-C8-O9 60°; C7-C8-O9-H19 -42°; hydrogen bond O9-H···O6 1.92 Å	0.00
2	C2-C3-C4-C5 55°; C3-C4-C5-O6 -131°; C4-C5-C7-C8 147°; C5-C7-C8-O9 57°; C7-C8-O9-H19 -45°; hydrogen bond O9-H···O6 1.90 Å	1.39
3	C2-C3-C4-C5 -64°; C3-C4-C5-O6 -82°; C4-C5-C7-C8 139°; C5-C7-C8-O9 60°; C7-C8-O9-H19 -42°; hydrogen bond O9-H···O6 1.91 Å	1.71
4	C2-C3-C4-C5 180°; C3-C4-C5-O6 -118°; C4-C5-C7-C8 142°; C5-C7-C8-O9 59°; C7-C8-O9-H19 -44°; hydrogen bond O9-H···O6 1.91 Å	2.22
5	C2-C3-C4-C5 -54°; C3-C4-C5-O6 125°; C4-C5-C7-C8 167°; C5-C7-C8-O9 53°; C7-C8-O9-H19 -51°; hydrogen bond O9-H···O6 1.92 Å	2.87

## C#CCCC(=O)C[C@H](O)F

conformer	shape	relative energy (kcal/mol)
1	C2-C3-C4-C5 -177°; C3-C4-C5-O6 -4°; C4-C5-C7-C8 142°; C5-C7-C8-O9 58°; C7-C8-O9-H19 -43°; hydrogen bond O9-H···O6 1.92 Å	0.00
2	C2-C3-C4-C5 177°; C3-C4-C5-O6 102°; C4-C5-C7-C8 131°; C5-C7-C8-O9 60°; C7-C8-O9-H19 -40°; hydrogen bond O9-H···O6 1.92 Å	1.36
3	C2-C3-C4-C5 -64°; C3-C4-C5-O6 -80°; C4-C5-C7-C8 143°; C5-C7-C8-O9 58°; C7-C8-O9-H19 -42°; hydrogen bond O9-H···O6 1.91 Å	1.62
4	C2-C3-C4-C5 -67°; C3-C4-C5-O6 107°; C4-C5-C7-C8 131°; C5-C7-C8-O9 58°; C7-C8-O9-H19 -39°; hydrogen bond O9-H···O6 1.92 Å	2.35
5	C2-C3-C4-C5 -180°; C3-C4-C5-O6 7°; C4-C5-C7-C8 -165°; C5-C7-C8-O9 -63°; C7-C8-O9-H19 61°; hydrogen bond O9-H···O6 2.05 Å	3.14